Tautomeric equilibria, computed (isolated molecules, 298.15 K, ±0.5 kcal/mol)

tautomer A,tautomer B,ΔH (A to B) (kcal/mol),ΔG (A to B) (kcal/mol),B at equilibrium (%)
CC#CC=C(O)N(C)CCO,CC#CCC(=O)N(C)CCO,-15.9,-16.0,>99
CC#CC=C(O)N(C)CO,CC#CCC(=O)N(C)CO,-14.4,-14.5,>99
CC#CC=C(O)N(C)COc1ccccc1,CC#CCC(=O)N(C)COc1ccccc1,-16.7,-15.8,>99
C=C(O)N(C)CC#CC,CC#CCN(C)C(C)=O,-23.2,-23.9,>99
CC(O)=CC(=O)N(C)CBr,CC(=O)CC(=O)N(C)CBr,1.5,0.6,26
C=C(O)CC(=O)N(C)CBr,CC(=O)CC(=O)N(C)CBr,-11.4,-12.2,>99
C=C(O)C=C(O)N(C)CBr,CC(=O)CC(=O)N(C)CBr,-25.4,-26.8,>99
CC(=O)C=C(O)N(C)CBr,CC(=O)CC(=O)N(C)CBr,-2.8,-3.7,>99
C=C(O)CC(=O)N(C)CC#N,CC(=O)CC(=O)N(C)CC#N,-10.7,-11.2,>99
CC(O)=CC(=O)N(C)CC#N,CC(=O)CC(=O)N(C)CC#N,2.3,1.5,7
C=C(O)C=C(O)N(C)CC#N,CC(=O)CC(=O)N(C)CC#N,-26.1,-27.3,>99
CC(=O)C=C(O)N(C)CC#N,CC(=O)CC(=O)N(C)CC#N,-2.4,-3.0,>99
C=C(O)C=C(O)N(C)C=C(O)O,CC(=O)CC(=O)N(C)CC(=O)O,-51.2,-52.1,>99
CC(O)=CC(=O)N(C)C=C(O)O,CC(=O)CC(=O)N(C)CC(=O)O,-18.6,-19.9,>99
C=C(O)C=C(O)N(C)CC(=O)O,CC(=O)CC(=O)N(C)CC(=O)O,-28.4,-29.2,>99
CC(=O)C=C(O)N(C)C=C(O)O,CC(=O)CC(=O)N(C)CC(=O)O,-25.3,-25.8,>99
C=C(O)CC(=O)N(C)CC(C)=O,CC(=O)CC(=O)N(C)CC(C)=O,-11.5,-12.0,>99
C=C(O)C=C(O)N(C)CC(C)=O,CC(=O)CC(=O)N(C)CC(C)=O,-29.3,-30.4,>99
CC(=O)CN(C)C(=O)C=C(C)O,CC(=O)CC(=O)N(C)CC(C)=O,0.8,0.0,49
CC(=O)CC(=O)N(C)C=C(C)O,CC(=O)CC(=O)N(C)CC(C)=O,-7.9,-8.9,>99
C=C(O)CC(=O)N(C)CC(C)C,CC(=O)CC(=O)N(C)CC(C)C,-10.1,-10.9,>99
C=C(O)C=C(O)N(C)CC(C)C,CC(=O)CC(=O)N(C)CC(C)C,-28.4,-29.0,>99
CC(O)=CC(=O)N(C)CC(C)C,CC(=O)CC(=O)N(C)CC(C)C,0.5,-0.9,83
CC(=O)C=C(O)N(C)CC(C)C,CC(=O)CC(=O)N(C)CC(C)C,-1.3,-2.0,97
CC(=O)C=C(O)N(C)CC(F)(F)F,CC(=O)CC(=O)N(C)CC(F)(F)F,-2.1,-3.0,>99
C=C(O)C=C(O)N(C)CC(F)(F)F,CC(=O)CC(=O)N(C)CC(F)(F)F,-26.9,-28.3,>99
CC(O)=CC(=O)N(C)CC(F)(F)F,CC(=O)CC(=O)N(C)CC(F)(F)F,2.4,1.2,13
C=C(O)CC(=O)N(C)CC(F)(F)F,CC(=O)CC(=O)N(C)CC(F)(F)F,-10.5,-11.5,>99
C=C(O)CC(=O)N(C)CCc1ccccc1,CC(=O)CC(=O)N(C)CCc1ccccc1,-9.2,-10.0,>99
CC(=O)C=C(O)N(C)CCc1ccccc1,CC(=O)CC(=O)N(C)CCc1ccccc1,-3.0,-2.9,>99
CC(O)=CC(=O)N(C)CCc1ccccc1,CC(=O)CC(=O)N(C)CCc1ccccc1,2.1,1.5,8
C=C(O)C=C(O)N(C)CCc1ccccc1,CC(=O)CC(=O)N(C)CCc1ccccc1,-28.8,-29.3,>99
CC(O)=CC(=O)N(C)CCl,CC(=O)CC(=O)N(C)CCl,1.5,0.4,32
CC(=O)C=C(O)N(C)CCl,CC(=O)CC(=O)N(C)CCl,-2.8,-3.6,>99
C=C(O)C=C(O)N(C)CCl,CC(=O)CC(=O)N(C)CCl,-25.8,-27.1,>99
C=C(O)CC(=O)N(C)CCl,CC(=O)CC(=O)N(C)CCl,-11.1,-11.7,>99